# Conformers, calculated (gas phase, atoms numbered as in the SMILES, hydrogens last, from a machine-learned potential, ±0.4 kJ/mol)

## CC(=O)Nc1cnc(O)cn1

{"conformer": "1", "shape": "C1-C2-N4-C5 -179°; C2-N4-C5-C6 -1°; N7-C8-O9-H17 0°", "energy_above_the_lowest_kj_per_mol": 0.00}
{"conformer": "2", "shape": "C1-C2-N4-C5 1°; C2-N4-C5-C6 179°; N7-C8-O9-H17 0°", "energy_above_the_lowest_kj_per_mol": 18.36}
{"conformer": "3", "shape": "C1-C2-N4-C5 179°; C2-N4-C5-C6 2°; N7-C8-O9-H17 180°", "energy_above_the_lowest_kj_per_mol": 19.71}
{"conformer": "4", "shape": "C1-C2-N4-C5 -2°; C2-N4-C5-C6 1°; N7-C8-O9-H17 0°", "energy_above_the_lowest_kj_per_mol": 21.69}

## Brc1ccc(C2CC2)cn1

{"conformer": "1", "shape": "C4-C5-C6-C7 36°", "energy_above_the_lowest_kj_per_mol": 0.00}
{"conformer": "2", "shape": "C4-C5-C6-C7 -144°", "energy_above_the_lowest_kj_per_mol": 1.75}
{"conformer": "3", "shape": "C4-C5-C6-C7 124°", "energy_above_the_lowest_kj_per_mol": 4.14}

## CS(=O)(=O)[C@@](O)(B(O)O)c1nnn[nH]1

{"conformer": "1", "shape": "C1-S2-C5-O6 -173°; S2-C5-O6-H18 61°; S2-C5-B7-O8 -54°; C5-B7-O8-H19 12°; C5-B7-O9-H20 -5°; hydrogen bond O8-H···O4 2.07 Å; hydrogen bond O9-H···N11 1.93 Å", "energy_above_the_lowest_kj_per_mol": 0.00}
{"conformer": "2", "shape": "C1-S2-C5-O6 -80°; S2-C5-O6-H18 -28°; S2-C5-B7-O8 77°; C5-B7-O8-H19 13°; C5-B7-O9-H20 -8°; hydrogen bond O6-H···O3 2.01 Å; hydrogen bond O8-H···N11 2.04 Å; hydrogen bond O9-H···O6 2.20 Å", "energy_above_the_lowest_kj_per_mol": 4.29}
{"conformer": "3", "shape": "C1-S2-C5-O6 60°; S2-C5-O6-H18 -129°; S2-C5-B7-O8 -149°; C5-B7-O8-H19 -178°; C5-B7-O9-H20 -8°; hydrogen bond O6-H···N11 2.10 Å; hydrogen bond O9-H···O3 2.03 Å", "energy_above_the_lowest_kj_per_mol": 4.38}
{"conformer": "4", "shape": "C1-S2-C5-O6 48°; S2-C5-O6-H18 102°; S2-C5-B7-O8 71°; C5-B7-O8-H19 -178°; C5-B7-O9-H20 180°; hydrogen bond O6-H···O9 2.10 Å; hydrogen bond N14-H···O4 2.14 Å", "energy_above_the_lowest_kj_per_mol": 18.98}
{"conformer": "5", "shape": "C1-S2-C5-O6 165°; S2-C5-O6-H18 146°; S2-C5-B7-O8 -7°; C5-B7-O8-H19 -9°; C5-B7-O9-H20 175°; hydrogen bond O8-H···O4 1.90 Å", "energy_above_the_lowest_kj_per_mol": 19.52}